A distorted molecule: computed positions (Å) and forces (eV/Å, ±0.009); atoms in the order of the SMILES, hydrogens last

FC(F)C/N=C/C(F)(F)F:

Energy above the relaxed shape: 0.380 eV

F1: at (0.070, -0.977, -2.283); force (-0.302, 0.310, 0.449)
C2: at (0.947, 0.020, -1.979); force (0.549, -1.148, -1.259)
F3: at (2.091, -0.351, -2.631); force (0.210, 0.283, 0.313)
C4: at (1.212, 0.075, -0.523); force (-0.193, -0.821, 1.023)
N5: at (0.054, 0.557, 0.193); force (1.079, 1.629, -2.316)
C6: at (-0.426, -0.182, 1.034); force (-1.056, -3.141, 2.995)
C7: at (-1.634, 0.241, 1.796); force (-3.349, 0.852, -0.453)
F8: at (-1.453, 0.327, 3.083); force (0.826, -0.437, 1.146)
F9: at (-2.120, 1.446, 1.435); force (0.470, -0.713, -0.377)
F10: at (-2.698, -0.654, 1.630); force (1.676, 0.768, -0.155)
H11: at (0.611, 0.921, -2.437); force (-0.433, 0.727, -0.092)
H12: at (1.473, -0.931, -0.180); force (0.146, -0.062, -0.208)
H13: at (2.037, 0.719, -0.296); force (0.470, 0.528, -0.177)
H14: at (-0.077, -1.207, 1.415); force (-0.093, 1.226, -0.888)